**Bond lengths and angles (computed, isolated molecules, atoms numbered as in the SMILES, hydrogens last)**

**Fc1c(/C=C\c2cccc3c2CNCC3)n[nH]c1C(F)(F)F**

| bond | length (Å) |
| --- | --- |
| F1-C2 | 1.323 |
| C2:C3 | 1.409 |
| C3-C4 | 1.461 |
| C4=C5 | 1.341 |
| C5-C6 | 1.475 |
| C6:C7 | 1.394 |
| C7:C8 | 1.389 |
| C8:C9 | 1.387 |
| C9:C10 | 1.395 |
| C10:C11 | 1.396 |
| C11-C12 | 1.508 |
| C12-N13 | 1.455 |
| N13-C14 | 1.456 |
| C14-C15 | 1.517 |
| C3:N16 | 1.339 |
| N16:N17 | 1.334 |
| N17:C18 | 1.354 |
| C18-C19 | 1.485 |
| C19-F20 | 1.332 |
| C19-F21 | 1.333 |
| C19-F22 | 1.342 |
| C18:C2 | 1.372 |
| C11:C6 | 1.404 |
| C15-C10 | 1.508 |

| angle | value (degrees) |
| --- | --- |
| F1-C2-C3 | 127.5 |
| F1-C2-C18 | 125.8 |
| C3-C2-C18 | 106.7 |
| C2-C3-C4 | 130.2 |
| C2-C3-N16 | 109.1 |
| C4-C3-N16 | 120.7 |
| C3-C4-C5 | 125.6 |
| C4-C5-C6 | 125.7 |
| C5-C6-C7 | 119.4 |
| C5-C6-C11 | 120.8 |
| C7-C6-C11 | 119.9 |
| C6-C7-C8 | 120.3 |
| C7-C8-C9 | 119.6 |
| C8-C9-C10 | 121.0 |

**C[C@H]1CO[C@@H]2CCO[C@H](C(C)(C)C)C[C@H]2[C@]1(C)[Si](C)(C)C**

| bond | length (Å) |
| --- | --- |
| C1-C2 | 1.529 |
| C2-C3 | 1.526 |
| C3-O4 | 1.408 |
| O4-C5 | 1.419 |
| C5-C6 | 1.522 |
| C6-C7 | 1.521 |
| C7-O8 | 1.427 |
| O8-C9 | 1.417 |
| C9-C10 | 1.538 |
| C10-C11 | 1.527 |
| C10-C12 | 1.528 |
| C10-C13 | 1.528 |
| C9-C14 | 1.548 |
| C14-C15 | 1.532 |
| C15-C16 | 1.563 |
| C16-C17 | 1.536 |
| C16-Si18 | 1.927 |
| Si18-C19 | 1.880 |
| Si18-C20 | 1.878 |
| Si18-C21 | 1.872 |
| C16-C2 | 1.561 |
| C15-C5 | 1.528 |

| angle | value (degrees) |
| --- | --- |
| C1-C2-C3 | 105.8 |
| C1-C2-C16 | 115.0 |
| C3-C2-C16 | 112.7 |
| C2-C3-O4 | 114.0 |
| C3-O4-C5 | 109.6 |
| O4-C5-C6 | 107.1 |
| O4-C5-C15 | 109.5 |
| C6-C5-C15 | 114.2 |
| C5-C6-C7 | 115.9 |
| C6-C7-O8 | 115.5 |
| C7-O8-C9 | 115.2 |
| O8-C9-C10 | 108.0 |
| O8-C9-C14 | 110.8 |
| C10-C9-C14 | 114.3 |

**C[C@H]1CC[C@H](OC(=O)c2ncns2)C1**

| bond | length (Å) |
| --- | --- |
| C1-C2 | 1.517 |
| C2-C3 | 1.532 |
| C3-C4 | 1.542 |
| C4-C5 | 1.537 |
| C5-O6 | 1.456 |
| O6-C7 | 1.322 |
| C7=O8 | 1.208 |
| C7-C9 | 1.487 |
| C9:N10 | 1.310 |
| N10:C11 | 1.361 |
| C11:N12 | 1.317 |
| N12:S13 | 1.640 |
| C5-C14 | 1.517 |
| C14-C2 | 1.528 |
| S13:C9 | 1.707 |

| angle | value (degrees) |
| --- | --- |
| C1-C2-C3 | 114.2 |
| C1-C2-C14 | 114.2 |
| C3-C2-C14 | 102.0 |
| C2-C3-C4 | 105.5 |
| C3-C4-C5 | 105.7 |
| C4-C5-O6 | 110.3 |
| C4-C5-C14 | 105.4 |
| O6-C5-C14 | 105.5 |
| C5-O6-C7 | 115.4 |
| O6-C7-O8 | 126.2 |
| O6-C7-C9 | 112.5 |
| O8-C7-C9 | 121.3 |
| C7-C9-N10 | 126.9 |
| C7-C9-S13 | 120.5 |

**COCOC(=O)CCN**

| bond | length (Å) |
| --- | --- |
| C1-O2 | 1.419 |
| O2-C3 | 1.377 |
| C3-O4 | 1.437 |
| O4-C5 | 1.348 |
| C5=O6 | 1.206 |
| C5-C7 | 1.504 |
| C7-C8 | 1.516 |
| C8-N9 | 1.460 |

| angle | value (degrees) |
| --- | --- |
| C1-O2-C3 | 113.8 |
| O2-C3-O4 | 111.7 |
| C3-O4-C5 | 117.5 |
| O4-C5-O6 | 124.1 |
| O4-C5-C7 | 110.8 |
| O6-C5-C7 | 125.1 |
| C5-C7-C8 | 112.4 |
| C7-C8-N9 | 110.1 |

**C=C(CO/C=C/c1ccc(C#N)cc1)C(=O)O**

| bond | length (Å) |
| --- | --- |
| C1=C2 | 1.333 |
| C2-C3 | 1.498 |
| C3-O4 | 1.414 |
| O4-C5 | 1.349 |
| C5=C6 | 1.341 |
| C6-C7 | 1.464 |
| C7:C8 | 1.401 |
| C8:C9 | 1.384 |
| C9:C10 | 1.397 |
| C10-C11 | 1.433 |
| C11#N12 | 1.159 |
| C10:C13 | 1.395 |
| C13:C14 | 1.386 |
| C2-C15 | 1.480 |
| C15=O16 | 1.208 |
| C15-O17 | 1.345 |
| C14:C7 | 1.399 |

| angle | value (degrees) |
| --- | --- |
| C1-C2-C3 | 124.7 |
| C1-C2-C15 | 122.3 |
| C3-C2-C15 | 113.1 |
| C2-C3-O4 | 109.0 |
| C3-O4-C5 | 116.1 |
| O4-C5-C6 | 127.3 |
| C5-C6-C7 | 123.4 |
| C6-C7-C8 | 123.1 |
| C6-C7-C14 | 118.8 |
| C8-C7-C14 | 118.1 |
| C7-C8-C9 | 121.0 |
| C8-C9-C10 | 120.0 |
| C9-C10-C11 | 120.1 |
| C9-C10-C13 | 119.7 |